Bond strengths (calculated, isolated molecules, 298.15 K, from a machine-learned potential, ±0.5 kcal/mol):

CN(C)c1cccc(C(F)(F)F)c1C(F)(F)F:

| bond | radicals formed | bond dissociation enthalpy (kcal/mol) |
| --- | --- | --- |
| C-F | CN(C)c1cccc([C](F)F)c1C(F)(F)F + [F] (fluorine atom) | 120.0 |
| C-F | CN(C)c1cccc(C(F)(F)F)c1[C](F)F + [F] (fluorine atom) | 119.5 |
| C-H | CN(C)c1cc[c]c(C(F)(F)F)c1C(F)(F)F + [H] (hydrogen atom) | 113.8 |
| C-H | CN(C)c1[c]ccc(C(F)(F)F)c1C(F)(F)F + [H] (hydrogen atom) | 113.4 |
| C-H | CN(C)c1c[c]cc(C(F)(F)F)c1C(F)(F)F + [H] (hydrogen atom) | 112.9 |
| C-C | CN(C)c1ccc[c]c1C(F)(F)F + F[C](F)F | 102.5 |
| C-C | CN(C)c1[c]c(C(F)(F)F)ccc1 + F[C](F)F | 97.0 |
| C-H | [CH2]N(C)c1cccc(C(F)(F)F)c1C(F)(F)F + [H] (hydrogen atom) | 91.9 |
| C-N | C[N]C + FC(F)(F)c1[c]cccc1C(F)(F)F | 89.4 |
| C-N | [CH3] (methyl radical) + C[N]c1cccc(C(F)(F)F)c1C(F)(F)F | 70.2 |

c1csc(C2CCCCC2)c1 ((2-thienyl)cyclohexane):

| bond | radicals formed | bond dissociation enthalpy (kcal/mol) |
| --- | --- | --- |
| C-H | [c]1ccc(C2CCCCC2)s1 + [H] (hydrogen atom) | 117.4 |
| C-H | [c]1ccsc1C1CCCCC1 + [H] (hydrogen atom) | 115.2 |
| C-H | [c]1csc(C2CCCCC2)c1 + [H] (hydrogen atom) | 115.2 |
| C-C | [c]1cccs1 + [CH]1CCCCC1 | 107.8 |
| C-H | [CH]1CCCCC1c1cccs1 + [H] (hydrogen atom) | 99.3 |
| C-H | [CH]1CCC(c2cccs2)CC1 + [H] (hydrogen atom) | 99.2 |
| C-H | [CH]1CCCC(c2cccs2)C1 + [H] (hydrogen atom) | 99.0 |
| C-H | c1csc([C]2CCCCC2)c1 + [H] (hydrogen atom) | 83.8 |

C=COC(=O)Cc1ccc(N)cc1:

| bond | radicals formed | bond dissociation enthalpy (kcal/mol) |
| --- | --- | --- |
| C-H | [CH]=COC(=O)Cc1ccc(N)cc1 + [H] (hydrogen atom) | 114.1 |
| C-H | C=COC(=O)Cc1c[c]c(N)cc1 + [H] (hydrogen atom) | 113.3 |
| C-H | C=COC(=O)Cc1[c]cc(N)cc1 + [H] (hydrogen atom) | 113.0 |
| C-H | C=[C]OC(=O)Cc1ccc(N)cc1 + [H] (hydrogen atom) | 112.8 |
| C-N | C=COC(=O)Cc1cc[c]cc1 + [NH2] (amino radical) | 104.4 |
| C-O | [CH]=C (vinyl radical) + Nc1ccc(CC([O])=O)cc1 | 99.9 |
| C-C | [CH2]C(=O)OC=C + Nc1cc[c]cc1 | 99.0 |
| N-H | C=COC(=O)Cc1ccc([NH])cc1 + [H] (hydrogen atom) | 90.8 |
| C-H | C=COC(=O)[CH]c1ccc(N)cc1 + [H] (hydrogen atom) | 81.1 |
| C-C | C=CO[C]=O + [CH2]c1ccc(N)cc1 | 80.1 |
| C-O | C=C[O] + Nc1ccc(C[C]=O)cc1 | 75.9 |

CC(=O)C=CC(=O)CC(=O)O:

| bond | radicals formed | bond dissociation enthalpy (kcal/mol) |
| --- | --- | --- |
| O-H | CC(=O)C=CC(=O)CC([O])=O + [H] (hydrogen atom) | 110.7 |
| C-O | CC(=O)C=CC(=O)C[C]=O + [OH] (hydroxyl radical) | 109.1 |
| C-H | CC(=O)C=[C]C(=O)CC(=O)O + [H] (hydrogen atom) | 108.7 |
| C-H | CC(=O)[C]=CC(=O)CC(=O)O + [H] (hydrogen atom) | 107.9 |
| C-H | [CH2]C(=O)C=CC(=O)CC(=O)O + [H] (hydrogen atom) | 95.6 |
| C-C | [CH]=CC(C)=O + O=[C]CC(=O)O | 95.1 |
| C-C | C[C]=O (acetyl radical) + [CH]=CC(=O)CC(=O)O | 94.3 |
| C-H | CC(=O)C=CC(=O)[CH]C(=O)O + [H] (hydrogen atom) | 90.8 |
| C-C | [CH3] (methyl radical) + O=[C]C=CC(=O)CC(=O)O | 86.0 |
| C-C | [CH2]C(=O)C=CC(C)=O + O=[C]O | 83.9 |
| C-C | CC(=O)C=C[C]=O + [CH2]C(=O)O | 78.4 |